**Reaction enthalpies from bond strengths, calculated (gas phase, 298.15 K, bond dissociation enthalpies in kJ/mol, machine-learned potential, ±2 kJ/mol)**

Nc1csc(CO)n1 + ClCl → NCl + OCc1nc(Cl)cs1
Broken: N-C in Nc1csc(CO)n1 449.8, Cl-Cl in ClCl 242.0
Formed: N-Cl in NCl 256.4, C-Cl in OCc1nc(Cl)cs1 406.1
ΔH = 691.8 - 662.5 = 29.3 kJ/mol